**Conformers (computed, isolated molecules, atoms numbered as in the SMILES, hydrogens last, ±0.4 kJ/mol)**

**C#CCCC(=O)NCCC(C)=O**

{"conformer": "1", "shape": "C2-C3-C4-C5 66°; C3-C4-C5-O6 67°; C4-C5-N7-C8 170°; C5-N7-C8-C9 -77°; N7-C8-C9-C10 -64°", "delta_e_kj_per_mol": 0.0}
{"conformer": "2", "shape": "C2-C3-C4-C5 176°; C3-C4-C5-O6 -30°; C4-C5-N7-C8 171°; C5-N7-C8-C9 -82°; N7-C8-C9-C10 -64°", "delta_e_kj_per_mol": 5.8}
{"conformer": "3", "shape": "C2-C3-C4-C5 -69°; C3-C4-C5-O6 -50°; C4-C5-N7-C8 175°; C5-N7-C8-C9 -82°; N7-C8-C9-C10 -63°", "delta_e_kj_per_mol": 6.6}
{"conformer": "4", "shape": "C2-C3-C4-C5 -55°; C3-C4-C5-O6 117°; C4-C5-N7-C8 164°; C5-N7-C8-C9 -76°; N7-C8-C9-C10 -61°", "delta_e_kj_per_mol": 8.1}
{"conformer": "5", "shape": "C2-C3-C4-C5 -73°; C3-C4-C5-O6 -103°; C4-C5-N7-C8 -178°; C5-N7-C8-C9 -87°; N7-C8-C9-C10 -64°", "delta_e_kj_per_mol": 9.4}

**C#CCCC(=O)NCCCl**

{"conformer": "1", "shape": "C2-C3-C4-C5 63°; C3-C4-C5-O6 61°; C4-C5-N7-C8 170°; C5-N7-C8-C9 -82°; N7-C8-C9-Cl10 -66°", "delta_e_kj_per_mol": 0.0}
{"conformer": "2", "shape": "C2-C3-C4-C5 179°; C3-C4-C5-O6 1°; C4-C5-N7-C8 -173°; C5-N7-C8-C9 76°; N7-C8-C9-Cl10 62°", "delta_e_kj_per_mol": 3.5}
{"conformer": "3", "shape": "C2-C3-C4-C5 -68°; C3-C4-C5-O6 -49°; C4-C5-N7-C8 175°; C5-N7-C8-C9 -78°; N7-C8-C9-Cl10 -63°", "delta_e_kj_per_mol": 3.8}
{"conformer": "4", "shape": "C2-C3-C4-C5 70°; C3-C4-C5-O6 97°; C4-C5-N7-C8 170°; C5-N7-C8-C9 150°; N7-C8-C9-Cl10 62°", "delta_e_kj_per_mol": 6.0}